A relaxed molecule, calculated positions (Å). Atoms in the order of the SMILES, hydrogens last

C1: at (-4.427, -1.209, 3.135)
C2: at (-3.194, -0.455, 2.716)
O3: at (-2.907, 0.629, 3.168)
C4: at (-2.316, -1.143, 1.684)
C5: at (-1.252, -0.245, 1.157)
N6: at (-1.170, -0.103, -0.105)
O7: at (-0.097, 0.779, -0.391)
C8: at (0.084, 0.970, -1.731)
O9: at (-0.595, 0.512, -2.597)
C10: at (1.307, 1.840, -1.929)
C11: at (2.571, 1.042, -1.806)
C12: at (3.297, 0.484, -2.822)
C13: at (4.436, -0.230, -2.361)
C14: at (4.552, -0.201, -1.001)
S15: at (3.278, 0.687, -0.279)
H16: at (-4.179, -2.239, 3.388)
H17: at (-4.893, -0.714, 3.981)
H18: at (-5.127, -1.241, 2.300)
H19: at (-1.865, -2.012, 2.173)
H20: at (-2.924, -1.524, 0.864)
H21: at (-0.585, 0.272, 1.839)
H22: at (1.291, 2.653, -1.202)
H23: at (1.242, 2.257, -2.929)
H24: at (3.020, 0.585, -3.861)
H25: at (5.136, -0.739, -3.006)
H26: at (5.314, -0.650, -0.388)

Bonds of each atom but hydrogen, with their lengths:
C1: C2 1.505, H16 1.089, H17 1.085, H18 1.090
C2: C1 1.505, O3 1.209, C4 1.520
O3: C2 1.209
C4: C2 1.520, C5 1.489, H19 1.094, H20 1.090
C5: C4 1.489, N6 1.273, H21 1.085
N6: C5 1.273, O7 1.418
O7: N6 1.418, C8 1.366
C8: O7 1.366, O9 1.192, C10 1.514
O9: C8 1.192
C10: C8 1.514, C11 1.500, H22 1.091, H23 1.085
C11: C10 1.500, C12 1.368, S15 1.720
C12: C11 1.368, C13 1.421, H24 1.080
C13: C12 1.421, C14 1.365, H25 1.079
C14: C13 1.365, S15 1.713, H26 1.076
S15: C11 1.720, C14 1.713

Double bonds: C2=O3, C5=N6, C8=O9
Aromatic bonds: C11:C12, C11:S15, C12:C13, C13:C14, C14:S15

SMILES: CC(=O)C/C=N/OC(=O)Cc1cccs1